Calculated forces (±0.009 eV/Å), one bond to hydrogen stretched or pressed. Atoms in the order of the SMILES, hydrogens last

molecule                    bond     relaxed length (Å)  length (Å)  force on H, away from its neighbour (eV/Å)  energy above the relaxed shape (eV)
N#Cc1ccc(/C=C/C(=O)CS)cc1   C11–H19  1.090               0.960       6.355                                       0.364
C/C(=C/c1cccs1)S(C)(=O)=O   C3–H16   1.086               1.304       -4.013                                      0.535
CSc1cc(C(N)=O)on1           C1–H13   1.085               0.955       6.508                                       0.373
CS/C=C(/C)C(C)=O            C7–H17   1.091               1.418       -4.481                                      0.993
CC(C)CN(C=O)Cc1ccncc1       C8–H26   1.091               1.200       -2.587                                      0.156
[SiH3][C@@H]1CCC=C1c1cccs1  C3–H17   1.091               0.960       6.319                                       0.363
N#CC/C=C/C=C\C=C\c1ccncc1   C14–H26  1.082               0.995       3.910                                       0.157